Enthalpies of homolysis of CC(=O)NC1C(=O)NC1c1ccc(Cl)cc1, computed (isolated molecules, 298.15 K, from a machine-learned potential, ±3 kJ/mol):

bond: radicals formed; enthalpy of homolysis (kJ/mol)
- C-H: CC(=O)NC1C(=O)NC1c1c[c]c(Cl)cc1 + [H] (hydrogen atom); 479
- C-H: CC(=O)NC1C(=O)NC1c1[c]cc(Cl)cc1 + [H] (hydrogen atom); 473
- N-H: CC(=O)NC1C(=O)[N]C1c1ccc(Cl)cc1 + [H] (hydrogen atom); 462
- N-H: CC(=O)[N]C1C(=O)NC1c1ccc(Cl)cc1 + [H] (hydrogen atom); 448
- C-C: CC(=O)NC1[CH]NC1=O + Clc1cc[c]cc1; 442
- C-H: [CH2]C(=O)NC1C(=O)NC1c1ccc(Cl)cc1 + [H] (hydrogen atom); 413
- C-N: CC([NH])=O + O=C1[CH]C(c2ccc(Cl)cc2)N1; 411
- C-Cl: CC(=O)NC1C(=O)NC1c1cc[c]cc1 + [Cl] (chlorine atom); 406
- C-N: C[C]=O (acetyl radical) + [NH]C1C(=O)NC1c1ccc(Cl)cc1; 403
- C-H: CC(=O)N[C]1C(=O)NC1c1ccc(Cl)cc1 + [H] (hydrogen atom); 385
- C-C: [CH3] (methyl radical) + O=[C]NC1C(=O)NC1c1ccc(Cl)cc1; 378
- C-H: CC(=O)NC1[C](c2ccc(Cl)cc2)NC1=O + [H] (hydrogen atom); 367